# Enthalpies of isomers (calculated, isolated molecules, 298.15 K, ±0.3 kcal/mol)

## C14H21N3O3S3

isomer: enthalpy above the lowest of these (kcal/mol)
CCO[C@H]1CC[C@@]2(C(=O)Oc3nc(S)n[nH]3)SC[C@H](S)C[C@@H]2C1: 0.0
CCO[C@H]1CC[C@]2(C(=O)Oc3nc(S)n[nH]3)SC[C@H](S)C[C@H]2C1: 0.9
CCO[C@H]1CC[C@@]2(C(=O)Oc3nc(S)n[nH]3)SC[C@H](S)C[C@H]2C1: 4.4
CCO[C@H]1CC[C@]2(C(=O)Oc3nc(S)n[nH]3)SC[C@H](S)C[C@@H]2C1: 5.2

## C6H8F3NO

N[C@H]1CC[C@H](C(F)(F)F)C1=O: 0.0
N[C@H]1CC[C@@H](C(F)(F)F)C1=O: 0.5

## C13H17NO2

C=C(C)C/C(=N\COc1ccccc1)OC: 0.0
C=C(C)C/C(=N/COc1ccccc1)OC: 4.2

## C11H16O

C=C[C@H]1C[C@@H](C2CC2)CCC1=O: 0.0
C=C[C@H]1C[C@H](C2CC2)CCC1=O: 1.1

## C4H5FOS

O=C(/C=C\S)CF: 0.0
O=CC(=S)CCF: 6.5
O=CCC(=S)CF: 7.1
C[S@](=O)C#CCF: 53.7
C[S@](=O)C1=C[C@@H]1F: 59.8
C[S@](=O)CC#CF: 61.0

## C7H5F3O

C#C/C=C/C(=O)CC(F)(F)F: 0.0
C#C/C=C\C(=O)CC(F)(F)F: 1.4

## C8H11N7O4

N#CCN(O)[C@H]1OC[C@H](NO)[C@H]1/N=N/c1cnno1: 0.0
N#CCN(O)[C@H]1OC[C@@H](NO)[C@H]1/N=N/c1cnno1: 0.8

## C13H12N2

N/C=C\c1cccc(-c2ccncc2)c1: 0.0
N/C=C/c1cccc(-c2ccncc2)c1: 0.3